Distorted molecules, calculated positions (Å) and forces (eV/Å, ±0.009). Atoms in the order of the SMILES, hydrogens last

C=CCCO[SiH2]P(C)C:

Energy above the relaxed shape: 0.155 eV

C1: at (-0.790, 3.482, 1.410); force (-2.094, -0.855, -2.988)
C2: at (-0.481, 2.435, 0.648); force (-0.047, -0.033, -0.080)
C3: at (-1.262, 2.010, -0.555); force (0.022, -0.036, -0.011)
C4: at (-1.759, 0.580, -0.443); force (0.026, -0.029, 0.010)
O5: at (-0.636, -0.293, -0.382); force (-0.009, 0.012, -0.001)
Si6: at (-0.787, -1.888, -0.017); force (-0.002, -0.004, -0.003)
P7: at (1.237, -2.810, 0.034); force (-0.009, 0.002, 0.004)
C8: at (1.830, -2.223, -1.618); force (0.017, -0.021, -0.014)
C9: at (2.066, -1.563, 1.120); force (-0.009, 0.004, 0.016)
H10: at (-1.643, 4.109, 1.184); force (-0.018, -0.044, -0.052)
H11: at (-0.244, 3.724, 2.205); force (2.152, 0.945, 3.130)
H12: at (0.380, 1.826, 0.899); force (-0.003, 0.010, 0.001)
H13: at (-0.638, 2.075, -1.449); force (0.000, 0.001, -0.004)
H14: at (-2.118, 2.671, -0.697); force (-0.011, 0.017, 0.004)
H15: at (-2.369, 0.464, 0.459); force (-0.004, 0.006, 0.000)
H16: at (-2.373, 0.324, -1.309); force (-0.009, 0.006, -0.007)
H17: at (-1.453, -2.037, 1.299); force (0.002, 0.001, 0.004)
H18: at (-1.623, -2.568, -1.034); force (-0.002, -0.001, -0.004)
H19: at (2.895, -2.441, -1.699); force (-0.010, -0.001, -0.003)
H20: at (1.315, -2.771, -2.407); force (0.004, 0.010, 0.016)
H21: at (1.673, -1.155, -1.760); force (-0.004, 0.012, -0.002)
H22: at (1.895, -0.541, 0.783); force (0.000, -0.006, -0.003)
H23: at (3.137, -1.764, 1.122); force (0.006, 0.001, 0.007)
H24: at (1.703, -1.668, 2.142); force (0.004, 0.000, -0.017)

CC(C)CSCc1ccncc1:

Energy above the relaxed shape: 1.389 eV

C1: at (1.492, -1.184, -2.067); force (-0.575, -0.395, 3.183)
C2: at (0.869, 0.155, -1.690); force (0.479, 1.521, -0.134)
C3: at (1.121, 1.204, -2.846); force (-0.117, -0.918, 3.208)
C4: at (-0.597, 0.042, -1.306); force (-1.352, -1.157, -1.981)
S5: at (-1.449, 1.486, -0.689); force (-0.040, 0.303, -0.987)
C6: at (-0.557, 1.696, 0.833); force (-4.264, 0.638, 1.560)
C7: at (-0.750, 0.489, 1.705); force (0.972, 0.011, -0.066)
C8: at (-1.974, 0.061, 2.151); force (1.752, -2.825, 2.111)
C9: at (-1.982, -1.145, 3.002); force (1.119, 4.569, -3.839)
N10: at (-0.928, -1.799, 3.213); force (2.885, -2.462, 1.290)
C11: at (0.281, -1.393, 2.754); force (0.416, -2.027, 1.840)
C12: at (0.407, -0.274, 2.029); force (1.559, 1.798, -1.245)
H13: at (1.052, -1.622, -2.914); force (-0.611, -0.436, -1.207)
H14: at (2.546, -1.125, -2.177); force (0.941, 0.287, -0.398)
H15: at (1.355, -1.904, -1.197); force (-0.008, 0.658, -1.016)
H16: at (1.359, 0.630, -0.831); force (0.356, -0.619, 0.072)
H17: at (0.684, 2.144, -2.558); force (-0.066, 0.413, -0.183)
H18: at (0.688, 0.797, -3.680); force (-1.040, -0.581, -2.394)
H19: at (2.178, 1.255, -2.946); force (0.798, 0.356, -0.328)
H20: at (-1.151, -0.221, -2.264); force (0.370, 0.327, 0.994)
H21: at (-0.869, -0.777, -0.626); force (0.649, 0.039, -0.057)
H22: at (0.427, 1.912, 0.645); force (2.340, 0.769, -0.117)
H23: at (-1.168, 2.570, 1.286); force (1.512, -1.076, -0.509)
H24: at (-2.877, 0.503, 1.957); force (-1.873, 1.333, -0.648)
H25: at (-2.834, -1.544, 3.335); force (-3.384, -1.172, 1.345)
H26: at (1.140, -2.040, 3.132); force (-1.119, 1.078, -0.922)
H27: at (1.446, 0.067, 1.690); force (-1.698, -0.435, 0.426)

CC(=O)C[C@H](CC#N)N=O:

Energy above the relaxed shape: 1.854 eV

C1: at (-0.745, 2.184, 1.306); force (0.008, 0.004, -0.005)
C2: at (-0.754, 0.777, 0.778); force (0.033, 0.017, 0.014)
O3: at (-1.772, 0.216, 0.438); force (-0.037, -0.027, -0.024)
C4: at (0.589, 0.081, 0.693); force (-0.002, 0.009, 0.059)
C5: at (0.554, -1.226, -0.080); force (0.036, 0.001, 0.074)
C6: at (0.092, -1.123, -1.531); force (0.024, 0.053, 0.036)
C7: at (0.875, -0.115, -2.240); force (6.681, 8.819, -5.528)
N8: at (1.627, 0.875, -2.851); force (-6.719, -8.852, 5.496)
N9: at (-0.252, -2.215, 0.712); force (-0.021, -0.009, -0.028)
O10: at (-0.943, -2.937, 0.045); force (0.009, 0.010, 0.011)
H11: at (-0.171, 2.243, 2.230); force (-0.003, -0.006, 0.005)
H12: at (-1.762, 2.524, 1.470); force (0.001, 0.002, 0.004)
H13: at (-0.254, 2.832, 0.579); force (-0.001, -0.002, -0.004)
H14: at (1.325, 0.759, 0.261); force (0.010, 0.006, -0.018)
H15: at (0.916, -0.119, 1.718); force (-0.010, 0.000, -0.030)
H16: at (1.560, -1.657, -0.039); force (0.003, 0.003, -0.013)
H17: at (-0.962, -0.849, -1.559); force (-0.027, 0.022, -0.007)
H18: at (0.199, -2.082, -2.031); force (0.016, -0.048, -0.042)

COO[C@H]1C[C@@H](OC(C)=O)CO1:

Energy above the relaxed shape: 11.236 eV

C1: at (-2.629, -0.144, -2.754); force (-15.168, 10.053, 15.248)
O2: at (-2.927, -0.827, -1.558); force (-0.278, -2.434, -2.484)
O3: at (-1.666, -1.304, -1.106); force (0.395, 1.632, 3.043)
C4: at (-1.692, -0.693, 0.190); force (-1.819, -1.093, 2.886)
C5: at (-0.431, -1.097, 1.002); force (2.583, 9.315, -13.000)
C6: at (0.179, 0.578, 0.921); force (12.315, -10.429, 15.970)
O7: at (1.684, 0.583, 0.592); force (-2.766, 0.169, -0.609)
C8: at (2.475, -0.140, 1.378); force (1.446, -0.102, -0.113)
C9: at (3.883, -0.022, 0.921); force (0.840, 3.275, -5.029)
O10: at (2.188, -0.769, 2.349); force (-1.179, -0.492, 0.812)
C11: at (-0.555, 1.251, 0.205); force (-3.001, 13.927, -10.019)
O12: at (-1.772, 0.879, 0.251); force (-5.766, -5.232, -0.817)
H13: at (-4.017, 0.204, -2.934); force (4.127, -1.348, -0.547)
H14: at (-2.113, -0.303, -3.433); force (8.662, -3.605, -10.894)
H15: at (-2.572, 1.042, -2.037); force (1.154, -2.563, -3.287)
H16: at (-2.689, -1.001, 0.873); force (2.371, 0.802, -2.490)
H17: at (0.311, -1.531, 0.350); force (-0.081, -0.847, 0.162)
H18: at (-0.654, -1.483, 1.775); force (-2.160, -4.613, 10.427)
H19: at (0.263, 0.934, 2.172); force (-0.608, -1.079, -3.456)
H20: at (4.189, 1.134, 0.878); force (-0.817, -2.426, -0.149)
H21: at (4.123, -0.459, -0.178); force (-1.384, 1.346, 1.924)
H22: at (4.687, -0.476, 1.346); force (1.369, -1.545, 2.661)
H23: at (-0.093, 1.469, -0.778); force (-0.241, -1.167, -0.759)
H24: at (-0.560, 2.403, 0.423); force (0.007, -1.545, 0.519)